Distorted molecules, calculated positions (Å) and forces (kJ/mol/Å, ±0.9). Atoms in the order of the SMILES, hydrogens last

# COC[C@H]1C=C(C#N)C1

Energy above the relaxed shape: 141.5 kJ/mol

| atom | x (Å) | y (Å) | z (Å) | Fx (kJ/mol/Å) | Fy (kJ/mol/Å) | Fz (kJ/mol/Å) |
| --- | --- | --- | --- | --- | --- | --- |
| C1 | 1.593 | -2.546 | 0.809 | 191.1 | 244.5 | 202.1 |
| O2 | 0.615 | -1.514 | 1.013 | -2.2 | -217.0 | 77.4 |
| C3 | 0.236 | -1.009 | -0.178 | 94.3 | 517.3 | -109.4 |
| C4 | -0.912 | 0.060 | 0.045 | 128.5 | -424.5 | -53.5 |
| C5 | -0.530 | 1.235 | 0.789 | 272.9 | -369.6 | 971.7 |
| C6 | -0.748 | 2.001 | -0.145 | -102.7 | 806.3 | -556.8 |
| C7 | -0.645 | 3.487 | -0.269 | -25.9 | 103.0 | -32.0 |
| N8 | -0.650 | 4.663 | -0.419 | 9.5 | -272.0 | 36.3 |
| C9 | -1.185 | 0.967 | -1.125 | -24.2 | 109.1 | -97.4 |
| H10 | 2.538 | -1.980 | 0.508 | -83.9 | -94.6 | 14.4 |
| H11 | 1.787 | -2.952 | 1.832 | -23.6 | -10.7 | -109.1 |
| H12 | 1.367 | -3.257 | 0.055 | -59.6 | -69.9 | -46.1 |
| H13 | -0.005 | -1.664 | -0.966 | -52.2 | -132.1 | -63.0 |
| H14 | 1.128 | -0.349 | -0.595 | -119.0 | -108.4 | 34.8 |
| H15 | -1.740 | -0.519 | 0.392 | -82.5 | -7.4 | 38.2 |
| H16 | -0.133 | 1.336 | 1.905 | -93.1 | -8.0 | -259.1 |
| H17 | -0.522 | 0.951 | -1.982 | -1.5 | -50.0 | -21.6 |
| H18 | -2.218 | 1.073 | -1.413 | -25.8 | -15.8 | -26.8 |

# C=CO[C@H](/C=C/S)CCl

Energy above the relaxed shape: 20.9 kJ/mol

| atom | x (Å) | y (Å) | z (Å) | Fx (kJ/mol/Å) | Fy (kJ/mol/Å) | Fz (kJ/mol/Å) |
| --- | --- | --- | --- | --- | --- | --- |
| C1 | -1.477 | 0.957 | -1.647 | -106.8 | 77.2 | -54.1 |
| C2 | -0.193 | 0.757 | -1.895 | 18.4 | -14.5 | -14.5 |
| O3 | 0.665 | 0.009 | -1.170 | 60.4 | -46.7 | 35.5 |
| C4 | 0.155 | -0.802 | -0.124 | -208.5 | 47.3 | -2.3 |
| C5 | -0.081 | -0.008 | 1.167 | -62.5 | -182.1 | -81.7 |
| C6 | 0.343 | 1.223 | 1.319 | 43.4 | 66.8 | -28.6 |
| S7 | 0.164 | 2.196 | 2.723 | -41.3 | 16.3 | 102.5 |
| C8 | 1.133 | -1.887 | 0.144 | -82.5 | -147.4 | 80.0 |
| Cl9 | 1.202 | -3.038 | -1.201 | 8.5 | -20.0 | -26.2 |
| H10 | -1.985 | 0.574 | -0.767 | 8.5 | 9.4 | -24.6 |
| H11 | -2.048 | 1.586 | -2.365 | 47.9 | -61.7 | 73.1 |
| H12 | 0.325 | 1.167 | -2.753 | -11.8 | 4.0 | 5.8 |
| H13 | -0.832 | -1.266 | -0.477 | 112.6 | 56.5 | 46.1 |
| H14 | -0.659 | -0.555 | 1.923 | 33.8 | 34.9 | -14.4 |
| H15 | 0.863 | 1.725 | 0.500 | -9.8 | -10.9 | 26.1 |
| H16 | -0.523 | 1.298 | 3.500 | 41.2 | 45.1 | -51.7 |
| H17 | 2.088 | -1.458 | 0.253 | 119.4 | 33.8 | 24.6 |
| H18 | 0.856 | -2.499 | 1.055 | 28.5 | 92.0 | -95.7 |

# CS(=O)(=O)CC(F)F

Energy above the relaxed shape: 368.3 kJ/mol

| atom | x (Å) | y (Å) | z (Å) | Fx (kJ/mol/Å) | Fy (kJ/mol/Å) | Fz (kJ/mol/Å) |
| --- | --- | --- | --- | --- | --- | --- |
| C1 | -0.358 | 1.725 | 0.115 | -156.9 | 273.2 | 138.2 |
| S2 | 0.839 | 0.608 | -0.388 | -978.2 | 77.3 | -1124.2 |
| O3 | 1.057 | 0.907 | -1.787 | 105.1 | 84.0 | 51.2 |
| O4 | 1.801 | 0.471 | 0.480 | 870.7 | -127.0 | 810.4 |
| C5 | -0.087 | -0.844 | -0.673 | 700.7 | -303.7 | 743.1 |
| C6 | -0.090 | -1.660 | 0.796 | -1463.2 | 306.9 | -694.9 |
| F7 | -0.826 | -2.816 | 0.584 | 157.3 | 49.1 | 21.9 |
| F8 | -1.133 | -0.911 | 1.612 | 302.2 | -102.6 | -97.6 |
| H9 | -0.685 | 1.511 | 1.210 | 20.4 | 18.1 | -200.8 |
| H10 | -1.274 | 1.962 | -0.668 | 252.7 | -92.4 | 203.4 |
| H11 | 0.315 | 2.650 | 0.211 | -115.6 | -79.8 | -26.9 |
| H12 | -0.958 | -0.751 | -1.025 | -647.4 | 91.4 | -238.9 |
| H13 | 0.541 | -1.479 | -1.234 | 64.3 | -46.7 | -105.8 |
| H14 | 0.703 | -1.809 | 1.204 | 888.0 | -147.8 | 520.8 |

# ClC1=CCC[C@H]1Br

Energy above the relaxed shape: 28.5 kJ/mol

| atom | x (Å) | y (Å) | z (Å) | Fx (kJ/mol/Å) | Fy (kJ/mol/Å) | Fz (kJ/mol/Å) |
| --- | --- | --- | --- | --- | --- | --- |
| Cl1 | 2.567 | 1.269 | 0.858 | 4.0 | -5.0 | 1.9 |
| C2 | 1.050 | 0.566 | 0.479 | 34.1 | 5.9 | 9.2 |
| C3 | -0.076 | 0.675 | 1.186 | 88.5 | 56.9 | -22.9 |
| C4 | -1.148 | 0.038 | 0.420 | -289.3 | -266.9 | 293.3 |
| C5 | -0.488 | -0.886 | -0.562 | 60.1 | 18.8 | -73.6 |
| C6 | 0.861 | -0.205 | -0.783 | 28.3 | -12.5 | -20.6 |
| Br7 | 0.808 | 1.044 | -2.307 | -0.7 | 1.0 | -0.9 |
| H8 | -0.170 | 1.230 | 2.106 | -10.8 | -4.0 | -2.8 |
| H9 | -1.814 | -0.622 | 1.164 | 115.5 | 124.8 | -137.4 |
| H10 | -1.870 | 0.713 | 0.020 | -26.3 | 70.8 | -58.0 |
| H11 | -0.291 | -1.872 | -0.138 | -8.7 | 10.1 | 14.4 |
| H12 | -1.046 | -1.015 | -1.485 | 1.5 | -2.0 | -3.0 |
| H13 | 1.678 | -0.876 | -1.026 | 3.7 | 2.2 | 0.4 |